Proton affinities (computed, gas phase, 298.15 K, ±0.5 kcal/mol)

**BrC1CN(c2ccccc2)CCO1**

ion formed: atom, proton affinity (kcal/mol)
BrC1C[NH+](c2ccccc2)CCO1: N, 223.1
BrC1CN(c2ccccc2)CC[OH+]1: O, 187.2

**CCCC=N**

CCCC=[NH2+]: N, 220.7

**Cc1ccncc1CO**

Cc1cc[nH+]cc1CO: N, 230.4
Cc1ccncc1C[OH2+]: O, 187.1